# Bond lengths and angles of NN(C(=O)c1ccc2cnccc2c1)[C@@H]1CS[C@H](F)C1, computed (gas phase, atoms numbered as in the SMILES, hydrogens last)

{"bond": "N1-N2", "length_angstrom": 1.416}
{"bond": "N2-C3", "length_angstrom": 1.376}
{"bond": "C3=O4", "length_angstrom": 1.220}
{"bond": "C3-C5", "length_angstrom": 1.496}
{"bond": "C5:C6", "length_angstrom": 1.418}
{"bond": "C6:C7", "length_angstrom": 1.369}
{"bond": "C7:C8", "length_angstrom": 1.415}
{"bond": "C8:C9", "length_angstrom": 1.418}
{"bond": "C9:N10", "length_angstrom": 1.311}
{"bond": "N10:C11", "length_angstrom": 1.361}
{"bond": "C11:C12", "length_angstrom": 1.369}
{"bond": "C12:C13", "length_angstrom": 1.414}
{"bond": "C13:C14", "length_angstrom": 1.414}
{"bond": "N2-C15", "length_angstrom": 1.460}
{"bond": "C15-C16", "length_angstrom": 1.522}
{"bond": "C16-S17", "length_angstrom": 1.808}
{"bond": "S17-C18", "length_angstrom": 1.810}
{"bond": "C18-F19", "length_angstrom": 1.388}
{"bond": "C18-C20", "length_angstrom": 1.524}
{"bond": "C14:C5", "length_angstrom": 1.373}
{"bond": "C20-C15", "length_angstrom": 1.528}
{"bond": "C13:C8", "length_angstrom": 1.413}

{"angle": "N1-N2-C3", "value_degrees": 115.8}
{"angle": "N1-N2-C15", "value_degrees": 113.7}
{"angle": "C3-N2-C15", "value_degrees": 122.6}
{"angle": "N2-C3-O4", "value_degrees": 121.4}
{"angle": "N2-C3-C5", "value_degrees": 117.5}
{"angle": "O4-C3-C5", "value_degrees": 121.0}
{"angle": "C3-C5-C6", "value_degrees": 121.4}
{"angle": "C3-C5-C14", "value_degrees": 118.0}
{"angle": "C6-C5-C14", "value_degrees": 120.5}
{"angle": "C5-C6-C7", "value_degrees": 120.2}
{"angle": "C6-C7-C8", "value_degrees": 120.2}
{"angle": "C7-C8-C9", "value_degrees": 122.4}
{"angle": "C7-C8-C13", "value_degrees": 119.8}
{"angle": "C9-C8-C13", "value_degrees": 117.8}